## Computed enthalpies of isomers of C11H16O3 (gas phase, 298.15 K, ±0.01 eV)

{"isomer": "OC[C@H](O)[C@@H](O)CCc1ccccc1", "enthalpy_above_the_lowest_of_these_ev": 0.000}
{"isomer": "OC[C@H](O)[C@H](O)CCc1ccccc1", "enthalpy_above_the_lowest_of_these_ev": 0.015}